Conformers of CO[C@](O)(CCl)c1ccc(F)cc1 (calculated, gas phase, atoms numbered as in the SMILES, hydrogens last, ±0.4 kJ/mol):

{"conformer": "1", "shape": "C1-O2-C3-O4 -55°; O2-C3-O4-H17 -69°; O2-C3-C5-Cl6 68°; O2-C3-C7-C8 -143°", "energy_above_the_lowest_kj_per_mol": 0.0}
{"conformer": "2", "shape": "C1-O2-C3-O4 63°; O2-C3-O4-H17 67°; O2-C3-C5-Cl6 -55°; O2-C3-C7-C8 -161°", "energy_above_the_lowest_kj_per_mol": 8.9}
{"conformer": "3", "shape": "C1-O2-C3-O4 -58°; O2-C3-O4-H17 -66°; O2-C3-C5-Cl6 178°; O2-C3-C7-C8 -142°", "energy_above_the_lowest_kj_per_mol": 9.4}
{"conformer": "4", "shape": "C1-O2-C3-O4 -53°; O2-C3-O4-H17 89°; O2-C3-C5-Cl6 -176°; O2-C3-C7-C8 29°", "energy_above_the_lowest_kj_per_mol": 15.1}
{"conformer": "5", "shape": "C1-O2-C3-O4 58°; O2-C3-O4-H17 68°; O2-C3-C5-Cl6 -174°; O2-C3-C7-C8 31°", "energy_above_the_lowest_kj_per_mol": 16.8}